Bond dissociation enthalpies (computed, isolated molecules, 298.15 K, some bonds left out, ±0.5 kcal/mol)

N#CCC=C(c1ccc(F)cc1)C1CC1

bond: radicals formed; bond dissociation enthalpy (kcal/mol)
- C-C: [C]#N + [CH2]C=C(c1ccc(F)cc1)C1CC1; 101.6
- C-C: [CH2]C#N + [CH]=C(c1ccc(F)cc1)C1CC1; 93.5
- C-C: N#CCC=[C]C1CC1 + Fc1cc[c]cc1; 112.4
- C-F: N#CCC=C(c1cc[c]cc1)C1CC1 + fluorine atom, [F]; 126.6
- C-C: N#CCC=[C]c1ccc(F)cc1 + [CH]1CC1; 103.5
- C-H: N#C[CH]C=C(c1ccc(F)cc1)C1CC1 + hydrogen atom, [H]; 77.4
- C-H: N#CC[C]=C(c1ccc(F)cc1)C1CC1 + hydrogen atom, [H]; 110.1
- C-H: N#CCC=C(c1[c]cc(F)cc1)C1CC1 + hydrogen atom, [H]; 113.2
- C-H: N#CCC=C(c1c[c]c(F)cc1)C1CC1 + hydrogen atom, [H]; 115.3
- C-H: N#CCC=C([C]1CC1)c1ccc(F)cc1 + hydrogen atom, [H]; 94.8
- C-H: N#CCC=C(c1ccc(F)cc1)C1[CH]C1 + hydrogen atom, [H]; 108.3

FC(F)C=CCCl

- C-F: fluorine atom, [F] + F[CH]C=CCCl; 104.5
- C-C: F[CH]F + [CH]=CCCl; 105.1
- C-C: [CH]=CC(F)F + [CH2]Cl; 99.5
- C-Cl: [CH2]C=CC(F)F + chlorine atom, [Cl]; 69.0
- C-H: F[C](F)C=CCCl + hydrogen atom, [H]; 89.9
- C-H: FC(F)[C]=CCCl + hydrogen atom, [H]; 113.0
- C-H: FC(F)C=[C]CCl + hydrogen atom, [H]; 108.8
- C-H: FC(F)C=C[CH]Cl + hydrogen atom, [H]; 84.0

O=Cc1cocc1[N+](=O)[O-]

- C-C: formyl radical, [CH]=O + O=[N+]([O-])c1[c]coc1; 105.0
- C-H: O=[C]c1cocc1[N+](=O)[O-] + hydrogen atom, [H]; 93.2
- C-H: O=Cc1[c]occ1[N+](=O)[O-] + hydrogen atom, [H]; 122.1
- C-H: O=Cc1co[c]c1[N+](=O)[O-] + hydrogen atom, [H]; 122.7
- C-N: O=Cc1[c]coc1 + O=[N+][O-]; 75.4

C=C(COC=CCO)c1ccc(N)cc1

- C-C: C=[C]c1ccc(N)cc1 + [CH2]OC=CCO; 92.9
- C-O: [CH2]C(=C)c1ccc(N)cc1 + [O]C=CCO; 52.3
- C-O: C=C(C[O])c1ccc(N)cc1 + [CH]=CCO; 103.1
- C-C: [CH]=COCC(=C)c1ccc(N)cc1 + [CH2]O; 101.1
- C-O: [CH2]C=COCC(=C)c1ccc(N)cc1 + hydroxyl radical, [OH]; 80.9
- C-C: C=[C]COC=CCO + Nc1cc[c]cc1; 117.5
- C-N: C=C(COC=CCO)c1cc[c]cc1 + amino radical, [NH2]; 105.7
- C-H: [CH]=C(COC=CCO)c1ccc(N)cc1 + hydrogen atom, [H]; 112.1
- C-H: C=C([CH]OC=CCO)c1ccc(N)cc1 + hydrogen atom, [H]; 85.8
- C-H: C=C(CO[C]=CCO)c1ccc(N)cc1 + hydrogen atom, [H]; 107.6
- C-H: C=C(COC=[C]CO)c1ccc(N)cc1 + hydrogen atom, [H]; 112.5
- C-H: C=C(COC=C[CH]O)c1ccc(N)cc1 + hydrogen atom, [H]; 79.2
- O-H: C=C(COC=CC[O])c1ccc(N)cc1 + hydrogen atom, [H]; 107.9
- C-H: C=C(COC=CCO)c1[c]cc(N)cc1 + hydrogen atom, [H]; 112.4
- C-H: C=C(COC=CCO)c1c[c]c(N)cc1 + hydrogen atom, [H]; 113.3
- N-H: C=C(COC=CCO)c1ccc([NH])cc1 + hydrogen atom, [H]; 91.3

O=C(CCCO)OO[N+](=O)[O-]

- C-C: [CH2]C(=O)OO[N+](=O)[O-] + [CH2]CO; 87.8
- C-C: [CH2]CC(=O)OO[N+](=O)[O-] + [CH2]O; 87.9
- C-O: [CH2]CCC(=O)OO[N+](=O)[O-] + hydroxyl radical, [OH]; 95.1
- O-O: [O]C(=O)CCCO + [O][N+](=O)[O-]; 30.8
- C-H: O=C([CH]CCO)OO[N+](=O)[O-] + hydrogen atom, [H]; 94.7
- C-H: O=C(C[CH]CO)OO[N+](=O)[O-] + hydrogen atom, [H]; 99.6
- C-H: O=C(CC[CH]O)OO[N+](=O)[O-] + hydrogen atom, [H]; 95.1
- O-H: [O]CCCC(=O)OO[N+](=O)[O-] + hydrogen atom, [H]; 105.2
- N-O: [O]OC(=O)CCCO + O=[N+][O-]; 29.1

Nc1csc(-c2ccccc2)n1

- C-N: amino radical, [NH2] + [c]1csc(-c2ccccc2)n1; 107.1
- C-C: Nc1cs[c]n1 + phenyl radical, [c]1ccccc1; 120.0
- N-H: [NH]c1csc(-c2ccccc2)n1 + hydrogen atom, [H]; 88.4
- C-H: Nc1[c]sc(-c2ccccc2)n1 + hydrogen atom, [H]; 113.7
- C-H: Nc1csc(-c2[c]cccc2)n1 + hydrogen atom, [H]; 112.5
- C-H: Nc1csc(-c2c[c]ccc2)n1 + hydrogen atom, [H]; 112.7
- C-H: Nc1csc(-c2cc[c]cc2)n1 + hydrogen atom, [H]; 113.0

O=[N+]([O-])N1CCC(Cc2ccccc2)C1

- C-C: O=[N+]([O-])N1C[CH]CC1 + benzyl radical, [CH2]c1ccccc1; 76.7
- C-C: [CH2]C1CCN([N+](=O)[O-])C1 + phenyl radical, [c]1ccccc1; 103.4
- C-H: O=[N+]([O-])N1[CH]CC(Cc2ccccc2)C1 + hydrogen atom, [H]; 92.2
- C-H: O=[N+]([O-])N1C[CH]C(Cc2ccccc2)C1 + hydrogen atom, [H]; 98.9
- C-H: O=[N+]([O-])N1CC[C](Cc2ccccc2)C1 + hydrogen atom, [H]; 96.9
- C-H: O=[N+]([O-])N1CCC([CH]c2ccccc2)C1 + hydrogen atom, [H]; 89.0
- C-H: O=[N+]([O-])N1CCC(Cc2[c]cccc2)C1 + hydrogen atom, [H]; 112.6
- C-H: O=[N+]([O-])N1CCC(Cc2c[c]ccc2)C1 + hydrogen atom, [H]; 112.7
- C-H: O=[N+]([O-])N1CCC(Cc2cc[c]cc2)C1 + hydrogen atom, [H]; 113.1
- C-H: O=[N+]([O-])N1[CH]C(Cc2ccccc2)CC1 + hydrogen atom, [H]; 92.2
- N-N: O=[N+][O-] + c1ccc(CC2CC[N]C2)cc1; 47.3